# Computed reaction energies (gas phase, 298.15 K, ±0.8 kcal/mol)

reaction                                                                                  type                               heat of reaction (kcal/mol)  ΔG (kcal/mol)
COc1ccc2ccc(Cl)cc2n1 + chlorine, ClCl ⇌ COc1ccc2ccc(Cl)c(Cl)c2n1 + hydrogen chloride, Cl  chlorination of the aromatic ring  -26.0                        -25.4